# Calculated tautomers (isolated molecules, 298.15 K, machine-learned potential, ±1.5 kJ/mol)

tautomer A: tautomer B, ΔH (A to B) (kJ/mol), ΔG (A to B) (kJ/mol)
CC(CF)[N+](=O)[O-]: CC(CF)=[N+]([O-])O, 50.1, 46.3
CC(CN(C)C)C(=O)O: CC(CN(C)C)=C(O)O, 82.8, 80.9